# Calculated bonds broken and formed (isolated molecules, 298.15 K, bond dissociation enthalpies in kJ/mol, machine-learned potential, ±3 kJ/mol)

CC(=O)OCOC=COC(F)(F)F + hydrogen peroxide (OO) → OCOC=COC(F)(F)F + peracetic acid (CC(=O)OO); broken C-O in CC(=O)OCOC=COC(F)(F)F 377.7, O-O in hydrogen peroxide (OO) 209.5; formed C-O in OCOC=COC(F)(F)F 414.0, O-O in peracetic acid (CC(=O)OO) 191.6; ΔH 587.2 - 605.6 = -18.4 kJ/mol